**Heats of reaction (calculated, gas phase, 298.15 K, ±0.02 eV)**

reaction: type, ΔH (eV)
ethylamine (CCN) + NCCCN -> NCC(CN)CN + methane (C): reverse of the exchange of groups with methane, -0.179
CC(CN)CN + methylamine (CN) -> NCC(CN)CN + methane (C): reverse of the exchange of groups with methane, -0.193
NCC(CN)C(N)Cl + hydrogen chloride (Cl) -> NCC(CN)CN + chlorine (ClCl): reverse of the chlorination of a saturated carbon, 1.592
NCC(Cl)(CN)CN + hydrogen chloride (Cl) -> NCC(CN)CN + chlorine (ClCl): reverse of the chlorination of a saturated carbon, 1.543